Computed bond dissociation enthalpy by substituent (gas phase, 298.15 K, machine-learned potential, ±0.02 eV):

substituent	molecule	product	bond dissociation enthalpy (eV)
phenyl	NC(CCc1ccccc1)Cc1ccccc1	NC([CH]Cc1ccccc1)Cc1ccccc1 + [H]	4.281
acetamido	CC(=O)NCC(N)CCc1ccccc1	CC(=O)NCC(N)[CH]Cc1ccccc1 + [H]	4.284
methylthio	CSCC(N)CCc1ccccc1	CSCC(N)[CH]Cc1ccccc1 + [H]	4.289
acetyl	CC(=O)CC(N)CCc1ccccc1	CC(=O)CC(N)[CH]Cc1ccccc1 + [H]	4.298
carbamoyl	NC(=O)CC(N)CCc1ccccc1	NC(=O)CC(N)[CH]Cc1ccccc1 + [H]	4.303
hydroxy	NC(CO)CCc1ccccc1	NC([CH]Cc1ccccc1)CO + [H]	4.310
carboxy	NC(CCc1ccccc1)CC(=O)O	NC([CH]Cc1ccccc1)CC(=O)O + [H]	4.314
hydroxymethyl	NC(CCO)CCc1ccccc1	NC([CH]Cc1ccccc1)CCO + [H]	4.317
mercapto	NC(CS)CCc1ccccc1	NC([CH]Cc1ccccc1)CS + [H]	4.319
nitro	NC(CCc1ccccc1)C[N+](=O)[O-]	NC([CH]Cc1ccccc1)C[N+](=O)[O-] + [H]	4.319
acetoxy	CC(=O)OCC(N)CCc1ccccc1	CC(=O)OCC(N)[CH]Cc1ccccc1 + [H]	4.323
methyl	CCC(N)CCc1ccccc1	CCC(N)[CH]Cc1ccccc1 + [H]	4.324
cyclopropyl	NC(CCc1ccccc1)CC1CC1	NC([CH]Cc1ccccc1)CC1CC1 + [H]	4.324
H	CC(N)CCc1ccccc1	CC(N)[CH]Cc1ccccc1 + [H]	4.327
ethyl	CCCC(N)CCc1ccccc1	CCCC(N)[CH]Cc1ccccc1 + [H]	4.328
tert-butyl	CC(C)(C)CC(N)CCc1ccccc1	CC(C)(C)CC(N)[CH]Cc1ccccc1 + [H]	4.330
amino	NCC(N)CCc1ccccc1	NCC(N)[CH]Cc1ccccc1 + [H]	4.337
cyano	N#CCC(N)CCc1ccccc1	N#CCC(N)[CH]Cc1ccccc1 + [H]	4.341
methoxycarbonyl	COC(=O)CC(N)CCc1ccccc1	COC(=O)CC(N)[CH]Cc1ccccc1 + [H]	4.341
methylsulfonyl	CS(=O)(=O)CC(N)CCc1ccccc1	CS(=O)(=O)CC(N)[CH]Cc1ccccc1 + [H]	4.348

substituent	molecule	product	bond dissociation enthalpy (eV)
dimethylphosphino	CP(C)CC(CO)C1CC1	CP(C)C[CH]C1CC1 + [CH2]O	3.571
difluoromethyl	OCC(CC(F)F)C1CC1	[CH2]O + FC(F)C[CH]C1CC1	3.634
isopropenyl	C=C(C)CC(CO)C1CC1	C=C(C)C[CH]C1CC1 + [CH2]O	3.651
H	CC(CO)C1CC1	C[CH]C1CC1 + [CH2]O	3.656
4-pyridyl	OCC(Cc1ccncc1)C1CC1	[CH2]O + [CH](Cc1ccncc1)C1CC1	3.678
hydroxy	OCC(CO)C1CC1	[CH2]O + OC[CH]C1CC1	3.684
hydroxymethyl	OCCC(CO)C1CC1	OCC[CH]C1CC1 + [CH2]O	3.685
methoxy	COCC(CO)C1CC1	COC[CH]C1CC1 + [CH2]O	3.747

substituent	molecule	product	bond dissociation enthalpy (eV)
ethyl	CCCOOC(C)=O	CCCO[O] + C[C]=O	3.351
H	COOC(C)=O	CO[O] + C[C]=O	3.358
cyclobutyl	CC(=O)OOCC1CCC1	C[C]=O + [O]OCC1CCC1	3.363
propargyl	C#CCCOOC(C)=O	C#CCCO[O] + C[C]=O	3.365
allyl	C=CCCOOC(C)=O	C=CCCO[O] + C[C]=O	3.365
propynyl	CC#CCOOC(C)=O	CC#CCO[O] + C[C]=O	3.370
benzyl	CC(=O)OOCCc1ccccc1	C[C]=O + [O]OCCc1ccccc1	3.387
ethynyl	C#CCOOC(C)=O	C#CCO[O] + C[C]=O	3.393
2-thienyl	CC(=O)OOCc1cccs1	C[C]=O + [O]OCc1cccs1	3.400
carboxymethyl	CC(=O)OOCCC(=O)O	C[C]=O + [O]OCCC(=O)O	3.408
mercapto	CC(=O)OOCS	C[C]=O + [O]OCS	3.415
isopropenyl	C=C(C)COOC(C)=O	C=C(C)CO[O] + C[C]=O	3.422
4-cyanophenyl	CC(=O)OOCc1ccc(C#N)cc1	C[C]=O + N#Cc1ccc(CO[O])cc1	3.436
4-nitrophenyl	CC(=O)OOCc1ccc([N+](=O)[O-])cc1	C[C]=O + [O]OCc1ccc([N+](=O)[O-])cc1	3.439
methoxycarbonyl	COC(=O)COOC(C)=O	COC(=O)CO[O] + C[C]=O	3.455
hydroxymethyl	CC(=O)OOCCO	C[C]=O + [O]OCCO	3.486
cyano	CC(=O)OOCC#N	C[C]=O + N#CCO[O]	3.486
acetamido	CC(=O)NCOOC(C)=O	CC(=O)NCO[O] + C[C]=O	3.493
phenoxy	CC(=O)OOCOc1ccccc1	C[C]=O + [O]OCOc1ccccc1	3.508
methylsulfinyl	CC(=O)OOCS(C)=O	C[C]=O + CS(=O)CO[O]	3.532